Bond lengths and angles, calculated (isolated molecules, atoms numbered as in the SMILES, hydrogens last)

**NC[C@H]1C(=O)OC[C@@H]1Cc1ccccc1**

bond,length (Å)
N1-C2,1.460
C2-C3,1.520
C3-C4,1.518
C4=O5,1.199
C4-O6,1.350
O6-C7,1.440
C7-C8,1.525
C8-C9,1.523
C9-C10,1.506
C10:C11,1.396
C11:C12,1.389
C12:C13,1.392
C13:C14,1.389
C14:C15,1.392
C8-C3,1.523
C15:C10,1.393

angle,value (degrees)
N1-C2-C3,110.2
C2-C3-C4,111.7
C2-C3-C8,116.9
C4-C3-C8,102.3
C3-C4-O5,127.6
C3-C4-O6,109.8
O5-C4-O6,122.6
C4-O6-C7,109.9
O6-C7-C8,105.6
C7-C8-C9,113.6
C7-C8-C3,101.3
C9-C8-C3,115.1
C8-C9-C10,112.1
C9-C10-C11,120.3

**NC[C@H]1COC(=O)[C@H]1C(F)F**

bond,length (Å)
N1-C2,1.460
C2-C3,1.525
C3-C4,1.530
C4-O5,1.437
O5-C6,1.360
C6=O7,1.192
C6-C8,1.520
C8-C9,1.509
C9-F10,1.353
C9-F11,1.367
C8-C3,1.531

angle,value (degrees)
N1-C2-C3,111.3
C2-C3-C4,112.1
C2-C3-C8,114.4
C4-C3-C8,99.7
C3-C4-O5,106.0
C4-O5-C6,110.0
O5-C6-O7,122.7
O5-C6-C8,108.6
O7-C6-C8,128.7
C6-C8-C9,112.3
C6-C8-C3,103.0
C9-C8-C3,117.9
C8-C9-F10,109.5
C8-C9-F11,109.0